## Enthalpies of isomers, calculated (isolated molecules, 298.15 K)

### C9H12O3 (±0.2 kcal/mol)

isomer	ΔH relative to the lowest isomer listed (kcal/mol)
CC(=O)O/C=C\C(=O)CC1CC1	1.5
CC(=O)O/C=C/C(=O)CC1CC1	0.0

### C12H11F3S (±0.7 kcal/mol)

isomer	ΔH relative to the lowest isomer listed (kcal/mol)
CC#CCSCc1ccc(C(F)(F)F)cc1	16.8
C#CCCSCc1ccc(C(F)(F)F)cc1	20.7
CSC=C=CCc1ccc(C(F)(F)F)cc1	17.8
CS/C=C\C=C\c1ccc(C(F)(F)F)cc1	0.0